## Calculated reaction thermochemistry (isolated molecules, 298.15 K, from a machine-learned potential, ±3 kJ/mol)

reaction                                                                                       type                                                heat of reaction (kJ/mol)  Gibbs energy of reaction (kJ/mol)
O=Cc1ncncn1 + nitric acid, O[N+](=O)[O-] = O=Cc1ncnc([N+](=O)[O-])n1 + water, O                nitration of the aromatic ring with nitric acid     -88.1                      -83.1
O=Cc1ncncn1 + methylamine, CN = CN=Cc1ncncn1 + water, O                                        imine formation with methylamine                    -34.3                      -29.1
C#Cc1ccc(C=C)[nH]1 + nitric acid, O[N+](=O)[O-] = C#Cc1cc([N+](=O)[O-])c(C=C)[nH]1 + water, O  nitration of the aromatic ring with nitric acid     -121.9                     -116.5
C#Cc1ccc(C=C)[nH]1 + nitric acid, O[N+](=O)[O-] = C#Cc1[nH]c(C=C)cc1[N+](=O)[O-] + water, O    nitration of the aromatic ring with nitric acid     -116.7                     -111.3
CC(=O)N1CCOC(Cl)C1 + water, O = CC(=O)N1CCOC(O)C1 + hydrogen chloride, Cl                      exchange of chlorine for hydroxyl                   1.9                        4.3
CC(=O)N1CCOC(Cl)C1 + chlorine, ClCl = CC(=O)N1CCOC(Cl)C1Cl + hydrogen chloride, Cl             chlorination of a saturated carbon                  -129.1                     -127.0
CPC1CO1 + water, O = CPC(O)CO                                                                  opening of the epoxide with water                   -91.8                      -47.9
CPC1CO1 + chlorine, ClCl = ClCPC1CO1 + hydrogen chloride, Cl                                   chlorination of a saturated carbon                  -108.0                     -107.5
CS(=O)(=O)C=CCOO + 1,3-butadiene, C=CC=C = CS(=O)(=O)C1CC=CCC1COO                              Diels-Alder reaction with 1,3-butadiene             -185.6                     -115.9
CS(=O)(=O)C=CCOO + dimethyl sulfide, CSC = CS(=O)(=O)C=CCO + dimethyl sulfoxide, CS(C)=O       oxidation of dimethyl sulfide by the hydroperoxide  -191.0                     -189.6
CSc1ccc(S(C)(=O)=O)nn1 + chlorine, ClCl = CSc1nnc(S(C)(=O)=O)cc1Cl + hydrogen chloride, Cl     chlorination of the aromatic ring                   -115.8                     -112.5
CSc1ccc(S(C)(=O)=O)nn1 + chlorine, ClCl = CSc1ccc(S(=O)(=O)CCl)nn1 + hydrogen chloride, Cl     chlorination of a saturated carbon                  -95.9                      -92.3
N#CC1OCOO1 + chlorine, ClCl = N#CC1(Cl)OCOO1 + hydrogen chloride, Cl                           chlorination of a saturated carbon                  -108.3                     -106.4
N#CC1OCOO1 + chlorine, ClCl = N#CC1OOC(Cl)O1 + hydrogen chloride, Cl                           chlorination of a saturated carbon                  -128.3                     -126.0